Computed heats of reaction (isolated molecules, 298.15 K, ±4 kJ/mol)

reaction: type; heat of reaction (kJ/mol)
CC(=O)C(C)(n1cncn1)C1(C)OCCC1O + CO → CC(=O)C(C)(n1cncn1)C1(CO)OCCC1O + C: reverse of the exchange of groups with methane; -21
CC(=NO)C(F)(F)C1CCC(CNc2ccc(NOP(C)C)o2)CC1 + O → CC(=O)C(F)(F)C1CCC(CNc2ccc(NOP(C)C)o2)CC1 + NO: reverse of the oxime formation; 31
CC(=O)C(NC=O)C(=O)c1nnns1 + Cc1cocc1NOC#N → CC(=O)C(NC(=O)c1cocc1NOC#N)C(=O)c1nnns1 + C: reverse of the exchange of groups with methane; -34
CC(=NO)C(O)CC1CCCCNC1 + O → CC(=O)C(O)CC1CCCCNC1 + NO: reverse of the oxime formation; 35
CC(=NO)C(O)OC(=O)C1(Cl)CCNC1 + O → CC(=O)C(O)OC(=O)C1(Cl)CCNC1 + NO: reverse of the oxime formation; 45
CC(=NO)C(Oc1ncsn1)c1nc(NN)cnc1P(C)C + O → CC(=O)C(Oc1ncsn1)c1nc(NN)cnc1P(C)C + NO: reverse of the oxime formation; 45
CCCC(Oc1nnc(C(C)(C)C)c(Cl)n1)C(C)=O → CC(=O)C(Oc1nnc(C(C)(C)C)c(Cl)n1)C1CC1 + [H][H]: reverse of the opening of the three-membered ring with hydrogen; 154